# Bond lengths and angles of CCCC(=O)/N=C\c1ccc(C(F)(F)F)cc1 (calculated, gas phase, atoms numbered as in the SMILES, hydrogens last)

| bond | length (Å) |
| --- | --- |
| C1-C2 | 1.523 |
| C2-C3 | 1.521 |
| C3-C4 | 1.513 |
| C4=O5 | 1.210 |
| C4-N6 | 1.399 |
| N6=C7 | 1.270 |
| C7-C8 | 1.477 |
| C8:C9 | 1.399 |
| C9:C10 | 1.386 |
| C10:C11 | 1.393 |
| C11-C12 | 1.501 |
| C12-F13 | 1.338 |
| C12-F14 | 1.335 |
| C12-F15 | 1.340 |
| C11:C16 | 1.388 |
| C16:C17 | 1.388 |
| C17:C8 | 1.396 |

| angle | value (degrees) |
| --- | --- |
| C1-C2-C3 | 112.9 |
| C2-C3-C4 | 113.4 |
| C3-C4-O5 | 124.3 |
| C3-C4-N6 | 113.3 |
| O5-C4-N6 | 122.0 |
| C4-N6-C7 | 125.9 |
| N6-C7-C8 | 129.2 |
| C7-C8-C9 | 123.6 |
| C7-C8-C17 | 117.1 |
| C9-C8-C17 | 119.3 |
| C8-C9-C10 | 120.0 |
| C9-C10-C11 | 120.0 |
| C10-C11-C12 | 118.7 |
| C10-C11-C16 | 120.6 |